Calculated conformers (gas phase, atoms numbered as in the SMILES, hydrogens last, ±0.4 kJ/mol):

CC(C)CC(C)(C)Cl

conformer: shape, relative energy (kJ/mol)
- 1: C1-C2-C4-C5 -95°; C2-C4-C5-C6 179°, 0.0
- 2: C1-C2-C4-C5 -94°; C2-C4-C5-C6 59°, 3.2
- 3: C1-C2-C4-C5 177°; C2-C4-C5-C6 -159°, 4.4
- 4: C1-C2-C4-C5 76°; C2-C4-C5-C6 -170°, 13.9
- 5: C1-C2-C4-C5 -52°; C2-C4-C5-C6 76°, 15.8

CC(C)CC(C)(C)F

- 1: C1-C2-C4-C5 63°; C2-C4-C5-C6 173°, 0.0
- 2: C1-C2-C4-C5 -145°; C2-C4-C5-C6 -54°, 3.3
- 3: C1-C2-C4-C5 62°; C2-C4-C5-C6 -85°, 5.1
- 4: C1-C2-C4-C5 61°; C2-C4-C5-C6 -86°, 7.6
- 5: C1-C2-C4-C5 78°; C2-C4-C5-C6 -50°, 12.3

CC(C)CC(C)(C)N

- 1: C1-C2-C4-C5 96°; C2-C4-C5-C6 -55°; C4-C5-N8-H24 -178°, 0.0
- 2: C1-C2-C4-C5 -61°; C2-C4-C5-C6 -45°; C4-C5-N8-H24 62°, 2.5
- 3: C1-C2-C4-C5 77°; C2-C4-C5-C6 -49°; C4-C5-N8-H24 176°, 13.6

CC(C)CC(C)(C)N(C)C

- 1: C1-C2-C4-C5 77°; C2-C4-C5-C6 175°; C4-C5-N8-C9 169°, 0.0
- 2: C1-C2-C4-C5 142°; C2-C4-C5-C6 -179°; C4-C5-N8-C9 171°, 1.4
- 3: C1-C2-C4-C5 144°; C2-C4-C5-C6 54°; C4-C5-N8-C9 59°, 5.8
- 4: C1-C2-C4-C5 64°; C2-C4-C5-C6 37°; C4-C5-N8-C9 63°, 7.5
- 5: C1-C2-C4-C5 91°; C2-C4-C5-C6 -37°; C4-C5-N8-C9 -53°, 11.8

CC(C)CC(C)(C)O

- 1: C1-C2-C4-C5 63°; C2-C4-C5-C6 170°; C4-C5-O8-H24 -59°, 0.0
- 2: C1-C2-C4-C5 144°; C2-C4-C5-C6 -68°; C4-C5-O8-H24 178°, 4.5
- 3: C1-C2-C4-C5 -78°; C2-C4-C5-C6 174°; C4-C5-O8-H24 -59°, 13.0
- 4: C1-C2-C4-C5 -77°; C2-C4-C5-C6 -75°; C4-C5-O8-H24 58°, 15.8
- 5: C1-C2-C4-C5 -77°; C2-C4-C5-C6 50°; C4-C5-O8-H24 175°, 16.1

CC(C)CC(C)(C)S

- 1: C1-C2-C4-C5 96°; C2-C4-C5-C6 -54°; C4-C5-S8-H24 62°, 0.0
- 2: C1-C2-C4-C5 93°; C2-C4-C5-C6 -56°; C4-C5-S8-H24 63°, 2.9
- 3: C1-C2-C4-C5 175°; C2-C4-C5-C6 76°; C4-C5-S8-H24 70°, 3.6
- 4: C1-C2-C4-C5 -54°; C2-C4-C5-C6 -166°; C4-C5-S8-H24 62°, 16.6